Hydrolysis of the C(=O)-O bond with O by substituent (computed, gas phase, 298.15 K, from a machine-learned potential, ±3 kJ/mol)

substituent: molecule | product | reaction enthalpy (kJ/mol)
acetyl: CC(=O)NCOC(=O)C(O)C(C)=O | CC(=O)C(O)C(=O)O + CC(=O)NCO | -1.7
acetamido: CC(=O)NCOC(=O)C(O)NC(C)=O | CC(=O)NC(O)C(=O)O + CC(=O)NCO | -0.9
carbamoyl: CC(=O)NCOC(=O)C(O)C(N)=O | CC(=O)NCO + NC(=O)C(O)C(=O)O | 0.0
aminomethyl: CC(=O)NCOC(=O)C(O)CN | CC(=O)NCO + NCC(O)C(=O)O | 0.4
dimethylamino: CC(=O)NCOC(=O)C(O)N(C)C | CC(=O)NCO + CN(C)C(O)C(=O)O | 3.7
mercapto: CC(=O)NCOC(=O)C(O)S | CC(=O)NCO + O=C(O)C(O)S | 9.9
methyl: CC(=O)NCOC(=O)C(C)O | CC(=O)NCO + CC(O)C(=O)O | 11.9
fluoro: CC(=O)NCOC(=O)C(O)F | CC(=O)NCO + O=C(O)C(O)F | 12.1
methoxy: COC(O)C(=O)OCNC(C)=O | CC(=O)NCO + COC(O)C(=O)O | 12.2
vinyl: C=CC(O)C(=O)OCNC(C)=O | C=CC(O)C(=O)O + CC(=O)NCO | 13.2
methylsulfonyl: CC(=O)NCOC(=O)C(O)S(C)(=O)=O | CC(=O)NCO + CS(=O)(=O)C(O)C(=O)O | 13.2
benzyl: CC(=O)NCOC(=O)C(O)Cc1ccccc1 | CC(=O)NCO + O=C(O)C(O)Cc1ccccc1 | 14.1